Computed bonds broken and formed (gas phase, 298.15 K, bond dissociation enthalpies in kcal/mol, machine-learned potential, ±0.5 kcal/mol):

CC(C)(CN)C(F)(F)F + ClCl -> CC(C)(Cl)C(F)(F)F + NCCl
Broken: C-C in CC(C)(CN)C(F)(F)F 80.8, Cl-Cl in ClCl 57.8
Formed: C-Cl in CC(C)(Cl)C(F)(F)F 81.7, C-Cl in NCCl 81.9
ΔH = 138.6 - 163.6 = -25.0 kcal/mol

CC(C)(CN)C(N)=O + O -> CC(C)(O)CN + NC=O
Broken: C-C in CC(C)(CN)C(N)=O 86.9, O-H in O 118.6
Formed: C-O in CC(C)(O)CN 99.0, C-H in NC=O 93.8
ΔH = 205.5 - 192.8 = 12.7 kcal/mol